Calculated electron affinities of radicals (isolated molecules, 298.15 K, from a machine-learned potential, ±0.5 kcal/mol)

radical,anion,electron affinity (kcal/mol)
CC(C)C1CN(C([O])=O)CCO1,CC(C)C1CN(C(=O)[O-])CCO1,80.3